**Conformers, calculated (isolated molecules, atoms numbered as in the SMILES, hydrogens last, from a machine-learned potential, ±0.4 kJ/mol)**

FC(F)(F)O[C@@H]1CCNCN1:

conformer	shape	ΔE (kJ/mol)
1	F1-C2-O5-C6 -38°; C2-O5-C6-C7 -63°; O5 on C6 axial	0.0
2	F1-C2-O5-C6 -55°; C2-O5-C6-C7 -143°; O5 on C6 equatorial	6.4
3	F1-C2-O5-C6 -53°; C2-O5-C6-C7 -146°	22.9
4	F1-C2-O5-C6 179°; C2-O5-C6-C7 -112°	25.7
5	F1-C2-O5-C6 -172°; C2-O5-C6-C7 -148°	28.3

FC(F)(F)O[C@@H]1CCNCO1:

conformer	shape	ΔE (kJ/mol)
1	F1-C2-O5-C6 43°; C2-O5-C6-C7 -175°; O5 on C6 axial	0.0
2	F1-C2-O5-C6 66°; C2-O5-C6-C7 -149°; O5 on C6 axial	1.1
3	F1-C2-O5-C6 -55°; C2-O5-C6-C7 -147°; O5 on C6 equatorial	7.6
4	F1-C2-O5-C6 60°; C2-O5-C6-C7 -154°; O5 on C6 equatorial	7.9
5	F1-C2-O5-C6 -38°; C2-O5-C6-C7 -68°; O5 on C6 axial	9.2

FC(F)(F)O[C@@H]1CCNN1:

conformer	shape	ΔE (kJ/mol)
1	F1-C2-O5-C6 -55°; C2-O5-C6-C7 -155°	0.0
2	F1-C2-O5-C6 57°; C2-O5-C6-C7 -103°	0.6
3	F1-C2-O5-C6 -175°; C2-O5-C6-C7 -153°	1.0
4	F1-C2-O5-C6 -67°; C2-O5-C6-C7 51°	17.5

FC(F)(F)O[C@@H]1CCNc2cnoc21:

conformer	shape	ΔE (kJ/mol)
1	F1-C2-O5-C6 57°; C2-O5-C6-C7 -105°	0.0
2	F1-C2-O5-C6 63°; C2-O5-C6-C7 -134°	1.1
3	F1-C2-O5-C6 177°; C2-O5-C6-C7 -104°	7.9
4	F1-C2-O5-C6 63°; C2-O5-C6-C7 -133°	8.2
5	F1-C2-O5-C6 51°; C2-O5-C6-C7 57°	14.2